**Enthalpies of homolysis of CC(=O)c1cccc2ccc(N(C)C)cc12 (computed, gas phase, 298.15 K, ±0.6 kcal/mol)**

| bond | radicals formed | enthalpy of homolysis (kcal/mol) |
| --- | --- | --- |
| C-N | C[N]c1ccc2cccc(C(C)=O)c2c1 + [CH3] | 69.4 |
| C-C | [CH3] + CN(C)c1ccc2cccc([C]=O)c2c1 | 81.7 |
| C-H | [CH2]N(C)c1ccc2cccc(C(C)=O)c2c1 + [H] | 90.3 |
| C-N | CC(=O)c1cccc2cc[c]cc12 + C[N]C | 95.8 |
| C-H | [CH2]C(=O)c1cccc2ccc(N(C)C)cc12 + [H] | 95.9 |
| C-C | C[C]=O + CN(C)c1ccc2ccc[c]c2c1 | 96.0 |
| C-H | CC(=O)c1cccc2ccc(N(C)C)[c]c12 + [H] | 109.6 |
| C-H | CC(=O)c1[c]ccc2ccc(N(C)C)cc12 + [H] | 110.2 |
| C-H | CC(=O)c1cccc2c[c]c(N(C)C)cc12 + [H] | 110.8 |
| C-H | CC(=O)c1cccc2[c]cc(N(C)C)cc12 + [H] | 112.7 |
| C-H | CC(=O)c1cc[c]c2ccc(N(C)C)cc12 + [H] | 112.7 |
| C-H | CC(=O)c1c[c]cc2ccc(N(C)C)cc12 + [H] | 113.3 |